Effects of one substituent, computed (isolated molecules):

Length of the C#C bond:

substituent	molecule	length of the C#C bond (Å)
carboxy	O=C(O)CC#CCCO	1.205
formyl	O=CCC#CCCO	1.205
acetyl	CC(=O)CC#CCCO	1.205
acetoxy	CC(=O)OCC#CCCO	1.206
methylsulfonyl	CS(=O)(=O)CC#CCCO	1.206
carbamoyl	NC(=O)CC#CCCO	1.206
hydroxymethyl	OCCC#CCCO	1.206
fluoro	OCCC#CCF	1.206
bromo	OCCC#CCBr	1.207
H	CC#CCCO	1.207
vinyl	C=CCC#CCCO	1.207
cyclopropyl	OCCC#CCC1CC1	1.207
methylthio	CSCC#CCCO	1.207
benzyl	OCCC#CCCc1ccccc1	1.208
methoxy	COCC#CCCO	1.208
hydroxy	OCC#CCCO	1.208
methyl	CCC#CCCO	1.208
ethyl	CCCC#CCCO	1.208
isopropyl	CC(C)CC#CCCO	1.208
dimethylamino	CN(C)CC#CCCO	1.208

Length of the C=O bond:

substituent	molecule	length of the C=O bond (Å)
chloro	CN(CCl)C(=O)CN	1.214
nitro	CN(C[N+](=O)[O-])C(=O)CN	1.214
fluoro	CN(CF)C(=O)CN	1.214
carboxy	CN(CC(=O)O)C(=O)CN	1.219
methoxy	COCN(C)C(=O)CN	1.219
ethynyl	C#CCN(C)C(=O)CN	1.220
methoxycarbonyl	COC(=O)CN(C)C(=O)CN	1.220
dimethylamino	CN(C)CN(C)C(=O)CN	1.221
hydroxy	CN(CO)C(=O)CN	1.221
methylthio	CSCN(C)C(=O)CN	1.221
mercapto	CN(CS)C(=O)CN	1.221
vinyl	C=CCN(C)C(=O)CN	1.222
tert-butyl	CN(CC(C)(C)C)C(=O)CN	1.222
H	CN(C)C(=O)CN	1.222
benzyl	CN(CCc1ccccc1)C(=O)CN	1.223
aminomethyl	CN(CCN)C(=O)CN	1.223
cyclopropyl	CN(CC1CC1)C(=O)CN	1.223
isopropyl	CC(C)CN(C)C(=O)CN	1.223
amino	CN(CN)C(=O)CN	1.225
acetamido	CC(=O)NCN(C)C(=O)CN	1.226

Length of the N-S bond:

substituent	molecule	length of the N-S bond (Å)
cyano	CC(=O)OCNS(=O)(=O)c1cccc(C#N)c1	1.633
formyl	CC(=O)OCNS(=O)(=O)c1cccc(C=O)c1	1.635
nitro	CC(=O)OCNS(=O)(=O)c1cccc([N+](=O)[O-])c1	1.635
fluoro	CC(=O)OCNS(=O)(=O)c1cccc(F)c1	1.635
carbamoyl	CC(=O)OCNS(=O)(=O)c1cccc(C(N)=O)c1	1.636
chloro	CC(=O)OCNS(=O)(=O)c1cccc(Cl)c1	1.636
ethynyl	C#Cc1cccc(S(=O)(=O)NCOC(C)=O)c1	1.636
acetyl	CC(=O)OCNS(=O)(=O)c1cccc(C(C)=O)c1	1.636
hydroxy	CC(=O)OCNS(=O)(=O)c1cccc(O)c1	1.637
aminomethyl	CC(=O)OCNS(=O)(=O)c1cccc(CN)c1	1.637
vinyl	C=Cc1cccc(S(=O)(=O)NCOC(C)=O)c1	1.638
carboxy	CC(=O)OCNS(=O)(=O)c1cccc(C(=O)O)c1	1.638
H	CC(=O)OCNS(=O)(=O)c1ccccc1	1.638
methylthio	CSc1cccc(S(=O)(=O)NCOC(C)=O)c1	1.638
cyclopropyl	CC(=O)OCNS(=O)(=O)c1cccc(C2CC2)c1	1.638
methyl	CC(=O)OCNS(=O)(=O)c1cccc(C)c1	1.639
isopropyl	CC(=O)OCNS(=O)(=O)c1cccc(C(C)C)c1	1.639
methoxy	COc1cccc(S(=O)(=O)NCOC(C)=O)c1	1.642
hydroxymethyl	CC(=O)OCNS(=O)(=O)c1cccc(CO)c1	1.644
dimethylamino	CC(=O)OCNS(=O)(=O)c1cccc(N(C)C)c1	1.645